**Tautomeric equilibria (calculated, isolated molecules, 298.15 K, machine-learned potential, ±3 kJ/mol)**

tautomer A             tautomer B             ΔH (A to B) (kJ/mol)  ΔG (A to B) (kJ/mol)
O=C(OCCc1ccccc1)C(O)F  OC(F)=C(O)OCCc1ccccc1  134.2                 133.1
O=C(OCCc1ccccc1)C(O)F  O=C(F)C(O)OCCc1ccccc1  31.2                  29.8